Bond strengths (computed, gas phase, 298.15 K, ±2 kJ/mol):

**CC(C)(C)COc1cccc(Br)c1**

{"bond": "C-O", "radicals_formed": "[CH2]C(C)(C)C + [O]c1cccc(Br)c1", "bond_dissociation_enthalpy_kj_per_mol": 293}
{"bond": "C-Br", "radicals_formed": "CC(C)(C)COc1c[c]ccc1 + [Br]", "bond_dissociation_enthalpy_kj_per_mol": 343}
{"bond": "C-C", "radicals_formed": "C[C](C)C + [CH2]Oc1cccc(Br)c1", "bond_dissociation_enthalpy_kj_per_mol": 363}
{"bond": "C-C", "radicals_formed": "[CH3] + C[C](C)COc1cccc(Br)c1", "bond_dissociation_enthalpy_kj_per_mol": 371}
{"bond": "C-H", "radicals_formed": "CC(C)(C)[CH]Oc1cccc(Br)c1 + [H]", "bond_dissociation_enthalpy_kj_per_mol": 407}
{"bond": "C-O", "radicals_formed": "CC(C)(C)C[O] + Brc1c[c]ccc1", "bond_dissociation_enthalpy_kj_per_mol": 426}
{"bond": "C-H", "radicals_formed": "[CH2]C(C)(C)COc1cccc(Br)c1 + [H]", "bond_dissociation_enthalpy_kj_per_mol": 430}
{"bond": "C-H", "radicals_formed": "CC(C)(C)COc1c[c]cc(Br)c1 + [H]", "bond_dissociation_enthalpy_kj_per_mol": 471}
{"bond": "C-H", "radicals_formed": "CC(C)(C)COc1[c]ccc(Br)c1 + [H]", "bond_dissociation_enthalpy_kj_per_mol": 475}
{"bond": "C-H", "radicals_formed": "CC(C)(C)COc1[c]c(Br)ccc1 + [H]", "bond_dissociation_enthalpy_kj_per_mol": 477}
{"bond": "C-H", "radicals_formed": "CC(C)(C)COc1cc[c]c(Br)c1 + [H]", "bond_dissociation_enthalpy_kj_per_mol": 481}

**CC(C)(C)COc1cccc(C#N)c1**

{"bond": "C-O", "radicals_formed": "[CH2]C(C)(C)C + N#Cc1cccc([O])c1", "bond_dissociation_enthalpy_kj_per_mol": 300}
{"bond": "C-C", "radicals_formed": "C[C](C)C + [CH2]Oc1cccc(C#N)c1", "bond_dissociation_enthalpy_kj_per_mol": 365}
{"bond": "C-C", "radicals_formed": "[CH3] + C[C](C)COc1cccc(C#N)c1", "bond_dissociation_enthalpy_kj_per_mol": 371}
{"bond": "C-H", "radicals_formed": "CC(C)(C)[CH]Oc1cccc(C#N)c1 + [H]", "bond_dissociation_enthalpy_kj_per_mol": 408}
{"bond": "C-O", "radicals_formed": "CC(C)(C)C[O] + N#Cc1c[c]ccc1", "bond_dissociation_enthalpy_kj_per_mol": 429}
{"bond": "C-H", "radicals_formed": "[CH2]C(C)(C)COc1cccc(C#N)c1 + [H]", "bond_dissociation_enthalpy_kj_per_mol": 431}
{"bond": "C-H", "radicals_formed": "CC(C)(C)COc1c[c]cc(C#N)c1 + [H]", "bond_dissociation_enthalpy_kj_per_mol": 474}
{"bond": "C-H", "radicals_formed": "CC(C)(C)COc1[c]ccc(C#N)c1 + [H]", "bond_dissociation_enthalpy_kj_per_mol": 474}
{"bond": "C-H", "radicals_formed": "CC(C)(C)COc1[c]c(C#N)ccc1 + [H]", "bond_dissociation_enthalpy_kj_per_mol": 479}
{"bond": "C-H", "radicals_formed": "CC(C)(C)COc1cc[c]c(C#N)c1 + [H]", "bond_dissociation_enthalpy_kj_per_mol": 483}
{"bond": "C-C", "radicals_formed": "CC(C)(C)COc1c[c]ccc1 + [C]#N", "bond_dissociation_enthalpy_kj_per_mol": 560}

**CC(C)(C)COc1cccc(C(N)=O)c1**

{"bond": "C-O", "radicals_formed": "[CH2]C(C)(C)C + NC(=O)c1cccc([O])c1", "bond_dissociation_enthalpy_kj_per_mol": 292}
{"bond": "C-C", "radicals_formed": "C[C](C)C + [CH2]Oc1cccc(C(N)=O)c1", "bond_dissociation_enthalpy_kj_per_mol": 363}
{"bond": "C-C", "radicals_formed": "[CH3] + C[C](C)COc1cccc(C(N)=O)c1", "bond_dissociation_enthalpy_kj_per_mol": 372}
{"bond": "C-H", "radicals_formed": "CC(C)(C)[CH]Oc1cccc(C(N)=O)c1 + [H]", "bond_dissociation_enthalpy_kj_per_mol": 408}
{"bond": "C-N", "radicals_formed": "CC(C)(C)COc1cccc([C]=O)c1 + [NH2]", "bond_dissociation_enthalpy_kj_per_mol": 410}
{"bond": "C-C", "radicals_formed": "CC(C)(C)COc1c[c]ccc1 + N[C]=O", "bond_dissociation_enthalpy_kj_per_mol": 422}
{"bond": "C-O", "radicals_formed": "CC(C)(C)C[O] + NC(=O)c1c[c]ccc1", "bond_dissociation_enthalpy_kj_per_mol": 429}
{"bond": "C-H", "radicals_formed": "[CH2]C(C)(C)COc1cccc(C(N)=O)c1 + [H]", "bond_dissociation_enthalpy_kj_per_mol": 429}
{"bond": "N-H", "radicals_formed": "CC(C)(C)COc1cccc(C([NH])=O)c1 + [H]", "bond_dissociation_enthalpy_kj_per_mol": 462}
{"bond": "C-H", "radicals_formed": "CC(C)(C)COc1cc[c]c(C(N)=O)c1 + [H]", "bond_dissociation_enthalpy_kj_per_mol": 468}
{"bond": "C-H", "radicals_formed": "CC(C)(C)COc1[c]c(C(N)=O)ccc1 + [H]", "bond_dissociation_enthalpy_kj_per_mol": 468}
{"bond": "C-H", "radicals_formed": "CC(C)(C)COc1c[c]cc(C(N)=O)c1 + [H]", "bond_dissociation_enthalpy_kj_per_mol": 472}
{"bond": "C-H", "radicals_formed": "CC(C)(C)COc1[c]ccc(C(N)=O)c1 + [H]", "bond_dissociation_enthalpy_kj_per_mol": 475}

**CC(C)(C)COc1cccc(CN)c1**

{"bond": "C-O", "radicals_formed": "[CH2]C(C)(C)C + NCc1cccc([O])c1", "bond_dissociation_enthalpy_kj_per_mol": 286}
{"bond": "C-N", "radicals_formed": "[CH2]c1cccc(OCC(C)(C)C)c1 + [NH2]", "bond_dissociation_enthalpy_kj_per_mol": 307}
{"bond": "C-H", "radicals_formed": "CC(C)(C)COc1cccc([CH]N)c1 + [H]", "bond_dissociation_enthalpy_kj_per_mol": 337}
{"bond": "C-C", "radicals_formed": "C[C](C)C + [CH2]Oc1cccc(CN)c1", "bond_dissociation_enthalpy_kj_per_mol": 361}
{"bond": "C-C", "radicals_formed": "[CH3] + C[C](C)COc1cccc(CN)c1", "bond_dissociation_enthalpy_kj_per_mol": 372}
{"bond": "C-C", "radicals_formed": "CC(C)(C)COc1c[c]ccc1 + [CH2]N", "bond_dissociation_enthalpy_kj_per_mol": 398}
{"bond": "C-H", "radicals_formed": "CC(C)(C)[CH]Oc1cccc(CN)c1 + [H]", "bond_dissociation_enthalpy_kj_per_mol": 407}
{"bond": "N-H", "radicals_formed": "CC(C)(C)COc1cccc(C[NH])c1 + [H]", "bond_dissociation_enthalpy_kj_per_mol": 421}
{"bond": "C-O", "radicals_formed": "CC(C)(C)C[O] + NCc1c[c]ccc1", "bond_dissociation_enthalpy_kj_per_mol": 426}
{"bond": "C-H", "radicals_formed": "[CH2]C(C)(C)COc1cccc(CN)c1 + [H]", "bond_dissociation_enthalpy_kj_per_mol": 429}
{"bond": "C-H", "radicals_formed": "CC(C)(C)COc1c[c]cc(CN)c1 + [H]", "bond_dissociation_enthalpy_kj_per_mol": 470}
{"bond": "C-H", "radicals_formed": "CC(C)(C)COc1[c]c(CN)ccc1 + [H]", "bond_dissociation_enthalpy_kj_per_mol": 471}
{"bond": "C-H", "radicals_formed": "CC(C)(C)COc1[c]ccc(CN)c1 + [H]", "bond_dissociation_enthalpy_kj_per_mol": 473}
{"bond": "C-H", "radicals_formed": "CC(C)(C)COc1cc[c]c(CN)c1 + [H]", "bond_dissociation_enthalpy_kj_per_mol": 475}

**CC(C)(C)COc1cccc(N)c1**

{"bond": "C-O", "radicals_formed": "[CH2]C(C)(C)C + Nc1cccc([O])c1", "bond_dissociation_enthalpy_kj_per_mol": 285}
{"bond": "C-C", "radicals_formed": "C[C](C)C + [CH2]Oc1cccc(N)c1", "bond_dissociation_enthalpy_kj_per_mol": 361}
{"bond": "C-C", "radicals_formed": "[CH3] + C[C](C)COc1cccc(N)c1", "bond_dissociation_enthalpy_kj_per_mol": 371}
{"bond": "N-H", "radicals_formed": "CC(C)(C)COc1cccc([NH])c1 + [H]", "bond_dissociation_enthalpy_kj_per_mol": 378}
{"bond": "C-H", "radicals_formed": "CC(C)(C)[CH]Oc1cccc(N)c1 + [H]", "bond_dissociation_enthalpy_kj_per_mol": 406}
{"bond": "C-O", "radicals_formed": "CC(C)(C)C[O] + Nc1c[c]ccc1", "bond_dissociation_enthalpy_kj_per_mol": 425}
{"bond": "C-H", "radicals_formed": "[CH2]C(C)(C)COc1cccc(N)c1 + [H]", "bond_dissociation_enthalpy_kj_per_mol": 429}
{"bond": "C-N", "radicals_formed": "CC(C)(C)COc1c[c]ccc1 + [NH2]", "bond_dissociation_enthalpy_kj_per_mol": 435}
{"bond": "C-H", "radicals_formed": "CC(C)(C)COc1c[c]cc(N)c1 + [H]", "bond_dissociation_enthalpy_kj_per_mol": 470}
{"bond": "C-H", "radicals_formed": "CC(C)(C)COc1[c]c(N)ccc1 + [H]", "bond_dissociation_enthalpy_kj_per_mol": 475}
{"bond": "C-H", "radicals_formed": "CC(C)(C)COc1[c]ccc(N)c1 + [H]", "bond_dissociation_enthalpy_kj_per_mol": 475}
{"bond": "C-H", "radicals_formed": "CC(C)(C)COc1cc[c]c(N)c1 + [H]", "bond_dissociation_enthalpy_kj_per_mol": 478}

**CC(C)(C)COc1cccc(O)c1**

{"bond": "C-O", "radicals_formed": "[CH2]C(C)(C)C + [O]c1cccc(O)c1", "bond_dissociation_enthalpy_kj_per_mol": 286}
{"bond": "O-H", "radicals_formed": "CC(C)(C)COc1cccc([O])c1 + [H]", "bond_dissociation_enthalpy_kj_per_mol": 361}
{"bond": "C-C", "radicals_formed": "C[C](C)C + [CH2]Oc1cccc(O)c1", "bond_dissociation_enthalpy_kj_per_mol": 362}
{"bond": "C-C", "radicals_formed": "[CH3] + C[C](C)COc1cccc(O)c1", "bond_dissociation_enthalpy_kj_per_mol": 371}
{"bond": "C-H", "radicals_formed": "CC(C)(C)[CH]Oc1cccc(O)c1 + [H]", "bond_dissociation_enthalpy_kj_per_mol": 407}
{"bond": "C-O", "radicals_formed": "CC(C)(C)C[O] + Oc1c[c]ccc1", "bond_dissociation_enthalpy_kj_per_mol": 426}
{"bond": "C-H", "radicals_formed": "[CH2]C(C)(C)COc1cccc(O)c1 + [H]", "bond_dissociation_enthalpy_kj_per_mol": 429}
{"bond": "C-O", "radicals_formed": "CC(C)(C)COc1c[c]ccc1 + [OH]", "bond_dissociation_enthalpy_kj_per_mol": 466}
{"bond": "C-H", "radicals_formed": "CC(C)(C)COc1c[c]cc(O)c1 + [H]", "bond_dissociation_enthalpy_kj_per_mol": 471}
{"bond": "C-H", "radicals_formed": "CC(C)(C)COc1[c]ccc(O)c1 + [H]", "bond_dissociation_enthalpy_kj_per_mol": 476}
{"bond": "C-H", "radicals_formed": "CC(C)(C)COc1[c]c(O)ccc1 + [H]", "bond_dissociation_enthalpy_kj_per_mol": 477}
{"bond": "C-H", "radicals_formed": "CC(C)(C)COc1cc[c]c(O)c1 + [H]", "bond_dissociation_enthalpy_kj_per_mol": 478}

**CC(C)(C)COc1cccc(S)c1**

{"bond": "C-O", "radicals_formed": "[CH2]C(C)(C)C + [O]c1cccc(S)c1", "bond_dissociation_enthalpy_kj_per_mol": 289}
{"bond": "S-H", "radicals_formed": "CC(C)(C)COc1cccc([S])c1 + [H]", "bond_dissociation_enthalpy_kj_per_mol": 335}
{"bond": "C-C", "radicals_formed": "C[C](C)C + [CH2]Oc1cccc(S)c1", "bond_dissociation_enthalpy_kj_per_mol": 362}
{"bond": "C-S", "radicals_formed": "CC(C)(C)COc1c[c]ccc1 + [SH]", "bond_dissociation_enthalpy_kj_per_mol": 366}
{"bond": "C-C", "radicals_formed": "[CH3] + C[C](C)COc1cccc(S)c1", "bond_dissociation_enthalpy_kj_per_mol": 371}
{"bond": "C-H", "radicals_formed": "CC(C)(C)[CH]Oc1cccc(S)c1 + [H]", "bond_dissociation_enthalpy_kj_per_mol": 407}
{"bond": "C-O", "radicals_formed": "CC(C)(C)C[O] + Sc1c[c]ccc1", "bond_dissociation_enthalpy_kj_per_mol": 425}
{"bond": "C-H", "radicals_formed": "[CH2]C(C)(C)COc1cccc(S)c1 + [H]", "bond_dissociation_enthalpy_kj_per_mol": 429}
{"bond": "C-H", "radicals_formed": "CC(C)(C)COc1c[c]cc(S)c1 + [H]", "bond_dissociation_enthalpy_kj_per_mol": 471}
{"bond": "C-H", "radicals_formed": "CC(C)(C)COc1[c]c(S)ccc1 + [H]", "bond_dissociation_enthalpy_kj_per_mol": 472}
{"bond": "C-H", "radicals_formed": "CC(C)(C)COc1[c]ccc(S)c1 + [H]", "bond_dissociation_enthalpy_kj_per_mol": 474}
{"bond": "C-H", "radicals_formed": "CC(C)(C)COc1cc[c]c(S)c1 + [H]", "bond_dissociation_enthalpy_kj_per_mol": 476}

**CC(C)(C)c1cccc(OCC(N)=O)c1**

{"bond": "C-O", "radicals_formed": "CC(C)(C)c1cccc([O])c1 + [CH2]C(N)=O", "bond_dissociation_enthalpy_kj_per_mol": 266}
{"bond": "C-C", "radicals_formed": "[CH3] + C[C](C)c1cccc(OCC(N)=O)c1", "bond_dissociation_enthalpy_kj_per_mol": 317}
{"bond": "C-C", "radicals_formed": "[CH2]Oc1cccc(C(C)(C)C)c1 + N[C]=O", "bond_dissociation_enthalpy_kj_per_mol": 359}
{"bond": "C-H", "radicals_formed": "CC(C)(C)c1cccc(O[CH]C(N)=O)c1 + [H]", "bond_dissociation_enthalpy_kj_per_mol": 380}
{"bond": "C-C", "radicals_formed": "C[C](C)C + NC(=O)COc1c[c]ccc1", "bond_dissociation_enthalpy_kj_per_mol": 414}
{"bond": "C-O", "radicals_formed": "CC(C)(C)c1c[c]ccc1 + NC(=O)C[O]", "bond_dissociation_enthalpy_kj_per_mol": 424}
{"bond": "C-N", "radicals_formed": "CC(C)(C)c1cccc(OC[C]=O)c1 + [NH2]", "bond_dissociation_enthalpy_kj_per_mol": 427}
{"bond": "C-H", "radicals_formed": "[CH2]C(C)(C)c1cccc(OCC(N)=O)c1 + [H]", "bond_dissociation_enthalpy_kj_per_mol": 428}
{"bond": "C-H", "radicals_formed": "CC(C)(C)c1[c]c(OCC(N)=O)ccc1 + [H]", "bond_dissociation_enthalpy_kj_per_mol": 467}
{"bond": "C-H", "radicals_formed": "CC(C)(C)c1[c]ccc(OCC(N)=O)c1 + [H]", "bond_dissociation_enthalpy_kj_per_mol": 470}
{"bond": "C-H", "radicals_formed": "CC(C)(C)c1c[c]cc(OCC(N)=O)c1 + [H]", "bond_dissociation_enthalpy_kj_per_mol": 470}
{"bond": "C-H", "radicals_formed": "CC(C)(C)c1cc[c]c(OCC(N)=O)c1 + [H]", "bond_dissociation_enthalpy_kj_per_mol": 476}
{"bond": "N-H", "radicals_formed": "CC(C)(C)c1cccc(OCC([NH])=O)c1 + [H]", "bond_dissociation_enthalpy_kj_per_mol": 483}